## Calculated conformers (gas phase, atoms numbered as in the SMILES, hydrogens last, ±0.4 kJ/mol)

### CS[C@@]1(B(O)O)C[C@H](C(C)(C)C)CCCO1

| conformer | shape | relative energy (kJ/mol) |
| --- | --- | --- |
| 1 | C1-S2-C3-B4 49°; S2-C3-B4-O5 67°; C3-B4-O5-H20 179°; C3-B4-O6-H21 -2°; C7-C8-C9-C10 68°; hydrogen bond O6-H···O16 2.06 Å | 0.00 |
| 2 | C1-S2-C3-B4 64°; S2-C3-B4-O5 84°; C3-B4-O5-H20 -178°; C3-B4-O6-H21 -2°; C7-C8-C9-C10 -177°; hydrogen bond O6-H···O16 2.23 Å | 7.58 |

### C=C[C@@H](SC)S/C=C/Cc1ccccc1

| conformer | shape | relative energy (kJ/mol) |
| --- | --- | --- |
| 1 | C1-C2-C3-S4 129°; C2-C3-S4-C5 -172°; C2-C3-S6-C7 70°; C3-S6-C7-C8 -145°; C7-C8-C9-C10 -9° | 0.00 |
| 2 | C1-C2-C3-S4 114°; C2-C3-S4-C5 -74°; C2-C3-S6-C7 176°; C3-S6-C7-C8 -79°; C7-C8-C9-C10 -108° | 2.13 |
| 3 | C1-C2-C3-S4 114°; C2-C3-S4-C5 -74°; C2-C3-S6-C7 175°; C3-S6-C7-C8 -80°; C7-C8-C9-C10 -107° | 2.17 |
| 4 | C1-C2-C3-S4 113°; C2-C3-S4-C5 -59°; C2-C3-S6-C7 -60°; C3-S6-C7-C8 117°; C7-C8-C9-C10 113° | 2.78 |
| 5 | C1-C2-C3-S4 115°; C2-C3-S4-C5 -71°; C2-C3-S6-C7 177°; C3-S6-C7-C8 -108°; C7-C8-C9-C10 -111° | 3.19 |

### C=C[C@@H](SC)S/C=C\Cc1ccccc1

| conformer | shape | relative energy (kJ/mol) |
| --- | --- | --- |
| 1 | C1-C2-C3-S4 -15°; C2-C3-S4-C5 -175°; C2-C3-S6-C7 -64°; C3-S6-C7-C8 -133°; C7-C8-C9-C10 116° | 0.00 |
| 2 | C1-C2-C3-S4 113°; C2-C3-S4-C5 -72°; C2-C3-S6-C7 171°; C3-S6-C7-C8 -151°; C7-C8-C9-C10 126° | 4.97 |
| 3 | C1-C2-C3-S4 127°; C2-C3-S4-C5 -171°; C2-C3-S6-C7 72°; C3-S6-C7-C8 114°; C7-C8-C9-C10 -74° | 5.51 |
| 4 | C1-C2-C3-S4 112°; C2-C3-S4-C5 -70°; C2-C3-S6-C7 171°; C3-S6-C7-C8 -174°; C7-C8-C9-C10 112° | 6.05 |
| 5 | C1-C2-C3-S4 120°; C2-C3-S4-C5 -68°; C2-C3-S6-C7 71°; C3-S6-C7-C8 98°; C7-C8-C9-C10 -87° | 6.62 |

### CC(=O)Oc1cccc(Cl)n1

| conformer | shape | relative energy (kJ/mol) |
| --- | --- | --- |
| 1 | C1-C2-O4-C5 -178°; C2-O4-C5-C6 -74° | 0.00 |
| 2 | C1-C2-O4-C5 26°; C2-O4-C5-C6 -144° | 10.60 |